Bond dissociation enthalpy by substituent (calculated, isolated molecules, 298.15 K, ±2 kJ/mol):

{"substituent": "phenyl", "molecule": "C=Cc1cc(-c2ccccc2)on1", "product": "C=Cc1[c]c(-c2ccccc2)on1 + [H]", "bond_dissociation_enthalpy_kj_per_mol": 504.8}
{"substituent": "isopropyl", "molecule": "C=Cc1cc(C(C)C)on1", "product": "C=Cc1[c]c(C(C)C)on1 + [H]", "bond_dissociation_enthalpy_kj_per_mol": 505.6}
{"substituent": "ethyl", "molecule": "C=Cc1cc(CC)on1", "product": "C=Cc1[c]c(CC)on1 + [H]", "bond_dissociation_enthalpy_kj_per_mol": 505.7}
{"substituent": "aminomethyl", "molecule": "C=Cc1cc(CN)on1", "product": "C=Cc1[c]c(CN)on1 + [H]", "bond_dissociation_enthalpy_kj_per_mol": 505.8}
{"substituent": "dimethylamino", "molecule": "C=Cc1cc(N(C)C)on1", "product": "C=Cc1[c]c(N(C)C)on1 + [H]", "bond_dissociation_enthalpy_kj_per_mol": 506.6}
{"substituent": "hydroxymethyl", "molecule": "C=Cc1cc(CO)on1", "product": "C=Cc1[c]c(CO)on1 + [H]", "bond_dissociation_enthalpy_kj_per_mol": 506.7}
{"substituent": "H", "molecule": "C=Cc1ccon1", "product": "C=Cc1[c]con1 + [H]", "bond_dissociation_enthalpy_kj_per_mol": 506.9}
{"substituent": "benzyl", "molecule": "C=Cc1cc(Cc2ccccc2)on1", "product": "C=Cc1[c]c(Cc2ccccc2)on1 + [H]", "bond_dissociation_enthalpy_kj_per_mol": 507.9}
{"substituent": "methylthio", "molecule": "C=Cc1cc(SC)on1", "product": "C=Cc1[c]c(SC)on1 + [H]", "bond_dissociation_enthalpy_kj_per_mol": 508.1}
{"substituent": "amino", "molecule": "C=Cc1cc(N)on1", "product": "C=Cc1[c]c(N)on1 + [H]", "bond_dissociation_enthalpy_kj_per_mol": 508.4}
{"substituent": "ethynyl", "molecule": "C#Cc1cc(C=C)no1", "product": "C#Cc1[c]c(C=C)no1 + [H]", "bond_dissociation_enthalpy_kj_per_mol": 508.5}
{"substituent": "acetoxy", "molecule": "C=Cc1cc(OC(C)=O)on1", "product": "C=Cc1[c]c(OC(C)=O)on1 + [H]", "bond_dissociation_enthalpy_kj_per_mol": 509.5}
{"substituent": "methoxycarbonyl", "molecule": "C=Cc1cc(C(=O)OC)on1", "product": "C=Cc1[c]c(C(=O)OC)on1 + [H]", "bond_dissociation_enthalpy_kj_per_mol": 510.5}
{"substituent": "acetyl", "molecule": "C=Cc1cc(C(C)=O)on1", "product": "C=Cc1[c]c(C(C)=O)on1 + [H]", "bond_dissociation_enthalpy_kj_per_mol": 510.6}
{"substituent": "trifluoromethyl", "molecule": "C=Cc1cc(C(F)(F)F)on1", "product": "C=Cc1[c]c(C(F)(F)F)on1 + [H]", "bond_dissociation_enthalpy_kj_per_mol": 510.9}
{"substituent": "carbamoyl", "molecule": "C=Cc1cc(C(N)=O)on1", "product": "C=Cc1[c]c(C(N)=O)on1 + [H]", "bond_dissociation_enthalpy_kj_per_mol": 511.8}
{"substituent": "acetamido", "molecule": "C=Cc1cc(NC(C)=O)on1", "product": "C=Cc1[c]c(NC(C)=O)on1 + [H]", "bond_dissociation_enthalpy_kj_per_mol": 511.9}
{"substituent": "hydroxy", "molecule": "C=Cc1cc(O)on1", "product": "C=Cc1[c]c(O)on1 + [H]", "bond_dissociation_enthalpy_kj_per_mol": 512.3}
{"substituent": "fluoro", "molecule": "C=Cc1cc(F)on1", "product": "C=Cc1[c]c(F)on1 + [H]", "bond_dissociation_enthalpy_kj_per_mol": 513.1}
{"substituent": "nitro", "molecule": "C=Cc1cc([N+](=O)[O-])on1", "product": "C=Cc1[c]c([N+](=O)[O-])on1 + [H]", "bond_dissociation_enthalpy_kj_per_mol": 513.5}

{"substituent": "tert-butyl", "molecule": "COc1cnc(C(C)(C)C)nc1", "product": "COc1[c]nc(C(C)(C)C)nc1 + [H]", "bond_dissociation_enthalpy_kj_per_mol": 435.8}
{"substituent": "dimethylamino", "molecule": "COc1cnc(N(C)C)nc1", "product": "COc1[c]nc(N(C)C)nc1 + [H]", "bond_dissociation_enthalpy_kj_per_mol": 436.8}
{"substituent": "isopropyl", "molecule": "COc1cnc(C(C)C)nc1", "product": "COc1[c]nc(C(C)C)nc1 + [H]", "bond_dissociation_enthalpy_kj_per_mol": 437.1}
{"substituent": "methyl", "molecule": "COc1cnc(C)nc1", "product": "COc1[c]nc(C)nc1 + [H]", "bond_dissociation_enthalpy_kj_per_mol": 437.4}
{"substituent": "ethyl", "molecule": "CCc1ncc(OC)cn1", "product": "CCc1n[c]c(OC)cn1 + [H]", "bond_dissociation_enthalpy_kj_per_mol": 437.4}
{"substituent": "carbamoyl", "molecule": "COc1cnc(C(N)=O)nc1", "product": "COc1[c]nc(C(N)=O)nc1 + [H]", "bond_dissociation_enthalpy_kj_per_mol": 438.3}
{"substituent": "aminomethyl", "molecule": "COc1cnc(CN)nc1", "product": "COc1[c]nc(CN)nc1 + [H]", "bond_dissociation_enthalpy_kj_per_mol": 438.4}
{"substituent": "benzyl", "molecule": "COc1cnc(Cc2ccccc2)nc1", "product": "COc1[c]nc(Cc2ccccc2)nc1 + [H]", "bond_dissociation_enthalpy_kj_per_mol": 438.5}
{"substituent": "formyl", "molecule": "COc1cnc(C=O)nc1", "product": "COc1[c]nc(C=O)nc1 + [H]", "bond_dissociation_enthalpy_kj_per_mol": 439.3}
{"substituent": "ethynyl", "molecule": "C#Cc1ncc(OC)cn1", "product": "C#Cc1n[c]c(OC)cn1 + [H]", "bond_dissociation_enthalpy_kj_per_mol": 439.7}
{"substituent": "methylthio", "molecule": "COc1cnc(SC)nc1", "product": "COc1[c]nc(SC)nc1 + [H]", "bond_dissociation_enthalpy_kj_per_mol": 440.1}
{"substituent": "amino", "molecule": "COc1cnc(N)nc1", "product": "COc1[c]nc(N)nc1 + [H]", "bond_dissociation_enthalpy_kj_per_mol": 440.3}
{"substituent": "methoxy", "molecule": "COc1cnc(OC)nc1", "product": "COc1[c]nc(OC)nc1 + [H]", "bond_dissociation_enthalpy_kj_per_mol": 440.5}
{"substituent": "hydroxymethyl", "molecule": "COc1cnc(CO)nc1", "product": "COc1[c]nc(CO)nc1 + [H]", "bond_dissociation_enthalpy_kj_per_mol": 441.4}
{"substituent": "bromo", "molecule": "COc1cnc(Br)nc1", "product": "COc1[c]nc(Br)nc1 + [H]", "bond_dissociation_enthalpy_kj_per_mol": 443.7}
{"substituent": "chloro", "molecule": "COc1cnc(Cl)nc1", "product": "COc1[c]nc(Cl)nc1 + [H]", "bond_dissociation_enthalpy_kj_per_mol": 443.8}
{"substituent": "trifluoromethyl", "molecule": "COc1cnc(C(F)(F)F)nc1", "product": "COc1[c]nc(C(F)(F)F)nc1 + [H]", "bond_dissociation_enthalpy_kj_per_mol": 444.0}
{"substituent": "methylsulfonyl", "molecule": "COc1cnc(S(C)(=O)=O)nc1", "product": "COc1[c]nc(S(C)(=O)=O)nc1 + [H]", "bond_dissociation_enthalpy_kj_per_mol": 444.2}
{"substituent": "acetoxy", "molecule": "COc1cnc(OC(C)=O)nc1", "product": "COc1[c]nc(OC(C)=O)nc1 + [H]", "bond_dissociation_enthalpy_kj_per_mol": 444.5}
{"substituent": "nitro", "molecule": "COc1cnc([N+](=O)[O-])nc1", "product": "COc1[c]nc([N+](=O)[O-])nc1 + [H]", "bond_dissociation_enthalpy_kj_per_mol": 446.1}

{"substituent": "bromo", "molecule": "CC(CBr)CCc1ccccc1", "product": "C[C](CBr)CCc1ccccc1 + [H]", "bond_dissociation_enthalpy_kj_per_mol": 388.2}
{"substituent": "dimethylamino", "molecule": "CC(CCc1ccccc1)CN(C)C", "product": "C[C](CCc1ccccc1)CN(C)C + [H]", "bond_dissociation_enthalpy_kj_per_mol": 396.9}
{"substituent": "methylsulfonyl", "molecule": "CC(CCc1ccccc1)CS(C)(=O)=O", "product": "C[C](CCc1ccccc1)CS(C)(=O)=O + [H]", "bond_dissociation_enthalpy_kj_per_mol": 398.1}
{"substituent": "mercapto", "molecule": "CC(CS)CCc1ccccc1", "product": "C[C](CS)CCc1ccccc1 + [H]", "bond_dissociation_enthalpy_kj_per_mol": 399.3}
{"substituent": "carbamoyl", "molecule": "CC(CCc1ccccc1)CC(N)=O", "product": "C[C](CCc1ccccc1)CC(N)=O + [H]", "bond_dissociation_enthalpy_kj_per_mol": 400.0}
{"substituent": "nitro", "molecule": "CC(CCc1ccccc1)C[N+](=O)[O-]", "product": "C[C](CCc1ccccc1)C[N+](=O)[O-] + [H]", "bond_dissociation_enthalpy_kj_per_mol": 400.8}
{"substituent": "aminomethyl", "molecule": "CC(CCN)CCc1ccccc1", "product": "C[C](CCN)CCc1ccccc1 + [H]", "bond_dissociation_enthalpy_kj_per_mol": 401.1}
{"substituent": "acetyl", "molecule": "CC(=O)CC(C)CCc1ccccc1", "product": "C[C](CCc1ccccc1)CC(C)=O + [H]", "bond_dissociation_enthalpy_kj_per_mol": 401.3}
{"substituent": "methyl", "molecule": "CCC(C)CCc1ccccc1", "product": "CC[C](C)CCc1ccccc1 + [H]", "bond_dissociation_enthalpy_kj_per_mol": 403.0}
{"substituent": "formyl", "molecule": "CC(CC=O)CCc1ccccc1", "product": "C[C](CC=O)CCc1ccccc1 + [H]", "bond_dissociation_enthalpy_kj_per_mol": 403.1}
{"substituent": "acetoxy", "molecule": "CC(=O)OCC(C)CCc1ccccc1", "product": "C[C](CCc1ccccc1)COC(C)=O + [H]", "bond_dissociation_enthalpy_kj_per_mol": 404.7}
{"substituent": "cyano", "molecule": "CC(CC#N)CCc1ccccc1", "product": "C[C](CC#N)CCc1ccccc1 + [H]", "bond_dissociation_enthalpy_kj_per_mol": 405.0}
{"substituent": "phenyl", "molecule": "CC(CCc1ccccc1)Cc1ccccc1", "product": "C[C](CCc1ccccc1)Cc1ccccc1 + [H]", "bond_dissociation_enthalpy_kj_per_mol": 405.1}
{"substituent": "methylthio", "molecule": "CSCC(C)CCc1ccccc1", "product": "CSC[C](C)CCc1ccccc1 + [H]", "bond_dissociation_enthalpy_kj_per_mol": 405.3}
{"substituent": "carboxy", "molecule": "CC(CCc1ccccc1)CC(=O)O", "product": "C[C](CCc1ccccc1)CC(=O)O + [H]", "bond_dissociation_enthalpy_kj_per_mol": 405.9}
{"substituent": "benzyl", "molecule": "CC(CCc1ccccc1)CCc1ccccc1", "product": "C[C](CCc1ccccc1)CCc1ccccc1 + [H]", "bond_dissociation_enthalpy_kj_per_mol": 406.2}
{"substituent": "ethynyl", "molecule": "C#CCC(C)CCc1ccccc1", "product": "C#CC[C](C)CCc1ccccc1 + [H]", "bond_dissociation_enthalpy_kj_per_mol": 406.7}
{"substituent": "cyclopropyl", "molecule": "CC(CCc1ccccc1)CC1CC1", "product": "C[C](CCc1ccccc1)CC1CC1 + [H]", "bond_dissociation_enthalpy_kj_per_mol": 409.0}
{"substituent": "methoxy", "molecule": "COCC(C)CCc1ccccc1", "product": "COC[C](C)CCc1ccccc1 + [H]", "bond_dissociation_enthalpy_kj_per_mol": 410.1}
{"substituent": "acetamido", "molecule": "CC(=O)NCC(C)CCc1ccccc1", "product": "C[C](CCc1ccccc1)CNC(C)=O + [H]", "bond_dissociation_enthalpy_kj_per_mol": 410.3}